# Calculated conformers (isolated molecules, atoms numbered as in the SMILES, hydrogens last, ±0.004 eV)

## CO[C@](O)(Cl)CCC#N

{"conformer": "1", "shape": "C1-O2-C3-O4 -177°; O2-C3-O4-H13 -45°; O2-C3-C6-C7 -172°; C3-C6-C7-C8 -178°", "relative_energy_ev": 0.000}
{"conformer": "2", "shape": "C1-O2-C3-O4 -179°; O2-C3-O4-H13 -45°; O2-C3-C6-C7 -58°; C3-C6-C7-C8 177°", "relative_energy_ev": 0.002}
{"conformer": "3", "shape": "C1-O2-C3-O4 51°; O2-C3-O4-H13 -83°; O2-C3-C6-C7 179°; C3-C6-C7-C8 178°", "relative_energy_ev": 0.004}
{"conformer": "4", "shape": "C1-O2-C3-O4 52°; O2-C3-O4-H13 -89°; O2-C3-C6-C7 -65°; C3-C6-C7-C8 -179°", "relative_energy_ev": 0.004}
{"conformer": "5", "shape": "C1-O2-C3-O4 51°; O2-C3-O4-H13 65°; O2-C3-C6-C7 -48°; C3-C6-C7-C8 -55°", "relative_energy_ev": 0.033}

## CO[C@](O)(Cl)CCC(=O)O

{"conformer": "1", "shape": "C1-O2-C3-O4 44°; O2-C3-O4-H14 160°; O2-C3-C6-C7 159°; C3-C6-C7-C8 65°; C6-C7-C8-O9 -16°; hydrogen bond O4-H···O9 1.75 Å", "relative_energy_ev": 0.000}
{"conformer": "2", "shape": "C1-O2-C3-O4 -176°; O2-C3-O4-H14 -43°; O2-C3-C6-C7 -173°; C3-C6-C7-C8 -178°; C6-C7-C8-O9 5°", "relative_energy_ev": 0.128}
{"conformer": "3", "shape": "C1-O2-C3-O4 50°; O2-C3-O4-H14 -88°; O2-C3-C6-C7 52°; C3-C6-C7-C8 179°; C6-C7-C8-O9 -1°", "relative_energy_ev": 0.139}
{"conformer": "4", "shape": "C1-O2-C3-O4 -178°; O2-C3-O4-H14 -46°; O2-C3-C6-C7 -58°; C3-C6-C7-C8 177°; C6-C7-C8-O9 -7°", "relative_energy_ev": 0.141}
{"conformer": "5", "shape": "C1-O2-C3-O4 50°; O2-C3-O4-H14 -84°; O2-C3-C6-C7 -176°; C3-C6-C7-C8 81°; C6-C7-C8-O9 35°", "relative_energy_ev": 0.178}

## CO[C@](O)(Cl)CF

{"conformer": "1", "shape": "C1-O2-C3-O4 53°; O2-C3-O4-H11 178°; O2-C3-C6-F7 -174°", "relative_energy_ev": 0.000}
{"conformer": "2", "shape": "C1-O2-C3-O4 51°; O2-C3-O4-H11 75°; O2-C3-C6-F7 -73°", "relative_energy_ev": 0.051}
{"conformer": "3", "shape": "C1-O2-C3-O4 -174°; O2-C3-O4-H11 -36°; O2-C3-C6-F7 -53°", "relative_energy_ev": 0.058}
{"conformer": "4", "shape": "C1-O2-C3-O4 56°; O2-C3-O4-H11 -150°; O2-C3-C6-F7 61°", "relative_energy_ev": 0.097}
{"conformer": "5", "shape": "C1-O2-C3-O4 -179°; O2-C3-O4-H11 -42°; O2-C3-C6-F7 69°", "relative_energy_ev": 0.100}

## CO[C@](O)(Cl)CN(C)C

{"conformer": "1", "shape": "C1-O2-C3-O4 50°; O2-C3-O4-H13 151°; O2-C3-C6-N7 -160°; C3-C6-N7-C8 -98°; hydrogen bond O4-H···N7 1.98 Å", "relative_energy_ev": 0.000}
{"conformer": "2", "shape": "C1-O2-C3-O4 49°; O2-C3-O4-H13 99°; O2-C3-C6-N7 -86°; C3-C6-N7-C8 -152°; hydrogen bond O4-H···N7 1.98 Å", "relative_energy_ev": 0.016}
{"conformer": "3", "shape": "C1-O2-C3-O4 -178°; O2-C3-O4-H13 153°; O2-C3-C6-N7 -156°; C3-C6-N7-C8 138°; hydrogen bond O4-H···N7 1.96 Å", "relative_energy_ev": 0.152}
{"conformer": "4", "shape": "C1-O2-C3-O4 -175°; O2-C3-O4-H13 -44°; O2-C3-C6-N7 -42°; C3-C6-N7-C8 168°", "relative_energy_ev": 0.154}
{"conformer": "5", "shape": "C1-O2-C3-O4 176°; O2-C3-O4-H13 102°; O2-C3-C6-N7 -80°; C3-C6-N7-C8 81°; hydrogen bond O4-H···N7 2.00 Å", "relative_energy_ev": 0.173}

## CO[C@](O)(Cl)CSC

{"conformer": "1", "shape": "C1-O2-C3-O4 50°; O2-C3-O4-H12 167°; O2-C3-C6-S7 -167°; C3-C6-S7-C8 -91°", "relative_energy_ev": 0.000}
{"conformer": "2", "shape": "C1-O2-C3-O4 51°; O2-C3-O4-H12 83°; O2-C3-C6-S7 -76°; C3-C6-S7-C8 79°", "relative_energy_ev": 0.022}
{"conformer": "3", "shape": "C1-O2-C3-O4 51°; O2-C3-O4-H12 177°; O2-C3-C6-S7 -169°; C3-C6-S7-C8 100°", "relative_energy_ev": 0.052}
{"conformer": "4", "shape": "C1-O2-C3-O4 51°; O2-C3-O4-H12 70°; O2-C3-C6-S7 -77°; C3-C6-S7-C8 -104°", "relative_energy_ev": 0.104}

## CO[C@](O)(F)CC(=O)O

{"conformer": "1", "shape": "C1-O2-C3-O4 51°; O2-C3-O4-H13 171°; O2-C3-C6-C7 -178°; C3-C6-C7-O8 26°; C6-C7-O9-H16 -178°; hydrogen bond O4-H···O8 1.92 Å", "relative_energy_ev": 0.000}
{"conformer": "2", "shape": "C1-O2-C3-O4 52°; O2-C3-O4-H13 76°; O2-C3-C6-C7 -69°; C3-C6-C7-O8 -33°; C6-C7-O9-H16 178°; hydrogen bond O4-H···O8 1.92 Å", "relative_energy_ev": 0.038}
{"conformer": "3", "shape": "C1-O2-C3-O4 56°; O2-C3-O4-H13 72°; O2-C3-C6-C7 -56°; C3-C6-C7-O8 133°; C6-C7-O9-H16 180°", "relative_energy_ev": 0.155}
{"conformer": "4", "shape": "C1-O2-C3-O4 175°; O2-C3-O4-H13 77°; O2-C3-C6-C7 -62°; C3-C6-C7-O8 -40°; C6-C7-O9-H16 179°; hydrogen bond O4-H···O8 1.98 Å", "relative_energy_ev": 0.199}